# Isomers (calculated, isolated molecules, 298.15 K)

## C6H9ClO2 (±0.19 kcal/mol)

isomer: relative enthalpy (kcal/mol)
CC(=O)[C@H]1CO[C@H](Cl)C1: 0.0
CC(=O)[C@H]1CO[C@@H](Cl)C1: 0.6

## C6H12ClP (±0.18 kcal/mol)

CP(C)[C@H]1C[C@@H]1CCl: 0.0
CP(C)[C@H]1C[C@H]1CCl: 0.5

## C11H16ClF3O (±0.3 kcal/mol)

FC(F)[C@H]1CCCO[C@H]2CCC[C@H](Cl)[C@@]21F: 0.0
FC(F)[C@H]1CCCO[C@H]2CCC[C@H](Cl)[C@]21F: 2.3
FC(F)[C@H]1CCCO[C@@H]2CCC[C@H](Cl)[C@]21F: 3.4
FC(F)[C@H]1CCCO[C@H]2CCC[C@@H](Cl)[C@@]21F: 4.0

## C11H14ClF3N2O4 (±0.3 kcal/mol)

COC(=O)[C@]12C[C@H](Cl)CN[C@@]1([N+](=O)[O-])C[C@H](C(F)(F)F)C2: 0.0
COC(=O)[C@]12C[C@@H](Cl)CN[C@]1([N+](=O)[O-])C[C@H](C(F)(F)F)C2: 6.3
COC(=O)[C@]12C[C@H](Cl)CN[C@]1([N+](=O)[O-])C[C@H](C(F)(F)F)C2: 7.8
COC(=O)[C@]12C[C@H](Cl)CN[C@]1([N+](=O)[O-])C[C@@H](C(F)(F)F)C2: 8.1

## C12H14N4O4S2 (±0.9 kcal/mol)

CCOc1nc2c([nH]1)C[C@H]2SCc1nsc(OCC(=O)O)n1: 0.0
CO/C(=N/O)c1nc([C@H](C)CSc2c[nH]cc2[N+](=O)[O-])cs1: 67.3
COC(=O)[C@H]1CCN[C@](C#Cc2nncs2)(C[N+](=O)[O-])SC1: 83.8

## C8H9BrO2 (±0.5 kcal/mol)

CO[C@H](O)c1ccc(Br)cc1: 0.0
OCCOc1cccc(Br)c1: 3.9
COCOc1cccc(Br)c1: 9.3
COc1cccc(OCBr)c1: 10.4

## C16H15NO (±0.3 kcal/mol)

C=C/C=C(/C(=O)c1ccc(C#N)cc1)C1CCC1: 0.0
C=C/C=C(\C(=O)c1ccc(C#N)cc1)C1CCC1: 0.2

## C10H17N3 (±0.6 kcal/mol)

CN(C)c1nccc(C(C)(C)C)n1: 0.0
CC(C)(C)[C@H]1CCc2[nH]nnc2C1: 16.4
CN(C)c1ccc(C(C)(C)C)nn1: 29.5